## Geometry (calculated, gas phase, Å, at the energy minimum)

### CC(=O)O[C@H]1C=C(CC(=O)O)C1, C8H10O4

22
C8H10O4
H -0.499 1.489 1.368
O -1.131 -2.216 1.750
C -2.591 -0.735 0.512
H 3.846 0.747 -2.249
H 0.146 2.175 -0.916
H 3.814 -0.443 -0.957
O 1.445 0.596 -1.190
H -3.049 -3.245 2.409
C 0.183 1.101 -0.740
C -1.399 -0.022 -0.012
H 4.634 1.118 -0.696
C -0.979 0.294 -1.246
O 2.429 2.126 0.128
H 0.459 -0.001 1.167
H -3.223 -0.058 1.094
O -3.348 -2.530 1.833
H -3.213 -1.115 -0.298
C 2.515 1.216 -0.657
H -1.350 0.094 -2.241
C 3.794 0.623 -1.169
C -2.237 -1.888 1.417
C -0.248 0.674 0.690

Rotational constants (GHz): 2.363, 0.393, 0.372

### N#Cc1ccc(CC(=O)C(=O)CCl)cc1, C11H8ClNO2

23
C11H8ClNO2
C 1.709 1.003 -1.057
C -3.370 -1.015 2.088
H -1.185 -2.509 1.791
H 1.031 -1.110 -3.764
O 2.208 -1.285 -1.508
C 1.798 0.826 0.438
C 0.887 -0.204 -3.188
Cl -0.837 -0.069 -2.752
C -1.016 -1.463 1.581
N -4.422 -1.384 2.404
H 1.155 0.686 -3.748
C -0.606 1.235 1.038
O 1.689 2.068 -1.626
C -1.864 0.798 1.422
H -0.445 2.282 0.816
C 1.648 -0.286 -1.890
C 0.239 -1.014 1.195
H -2.686 1.493 1.508
C -2.069 -0.556 1.694
H 2.571 0.094 0.665
H 2.054 1.789 0.875
C 0.456 0.336 0.926
H 1.055 -1.716 1.093

Rotational constants (GHz): 0.901, 0.340, 0.306

### NC(=O)[C@H]1CO[C@H](S(N)(=O)=O)[C@H]2CCCN[C@H]21, C9H17N3O4S

34
C9H17N3O4S
N 0.519 -3.944 0.551
H 1.602 3.149 -3.685
C -0.999 -0.235 0.067
C -0.235 1.895 1.895
H -2.379 -0.799 1.648
H -2.616 0.803 0.971
O -1.667 -3.188 -0.467
C 1.555 -0.433 -1.273
H -1.645 -0.550 -0.756
H 1.224 2.187 0.467
H 2.242 -0.154 -0.473
H 0.455 -4.621 1.297
O 0.787 -1.571 -0.907
H 0.657 -4.355 -0.361
N 0.581 1.466 0.767
N 1.114 2.349 -3.325
H -0.992 1.792 -0.626
H 0.687 -1.148 1.117
C -0.238 1.033 -0.352
H 2.123 -0.732 -2.152
H -0.354 -0.025 2.844
O -1.205 -2.921 1.961
H 0.424 1.896 -3.891
H -0.061 0.394 -2.376
O 2.228 2.498 -1.373
H 0.426 2.286 2.668
C 0.032 -1.347 0.266
S -0.758 -2.922 0.603
C -1.035 0.713 2.419
C 0.618 0.727 -1.588
C 1.396 1.934 -2.065
H -1.698 1.039 3.222
H -0.930 2.701 1.611
C -1.855 0.087 1.295

Rotational constants (GHz): 0.731, 0.313, 0.251

### NC(=O)[C@H]1CO[C@H](S(N)(=O)=O)[C@H]2CCCN[C@@H]21, C9H17N3O4S

34
C9H17N3O4S
N -0.068 -1.793 3.894
C -0.247 -0.912 1.307
H -1.269 0.096 -0.922
H 1.439 -2.289 -2.831
O -0.976 0.160 1.848
H -0.249 -2.262 -1.036
H 1.202 1.289 -1.873
C -0.270 0.503 -0.726
H 0.645 1.438 1.989
O -2.394 3.070 0.599
N -1.854 2.728 -1.572
O 1.777 -0.497 2.911
H -2.659 3.239 -1.883
C -0.375 1.439 1.608
C 0.522 -0.570 0.029
C -0.411 1.776 0.124
H -1.229 2.272 -2.221
H -0.678 -2.591 3.792
H -0.473 -0.746 -3.115
H 0.971 -0.015 -3.803
H -0.960 -1.718 1.119
C 1.351 -1.413 -2.187
H 2.363 -1.031 -2.025
C -1.661 2.583 -0.242
H 1.498 -0.148 0.296
H -0.977 2.151 2.163
N 0.305 0.840 -2.028
C 0.728 -1.801 -0.852
S 0.870 -1.549 2.582
O 1.335 -2.833 2.162
H 1.336 -2.538 -0.330
C 0.513 -0.341 -2.869
H 0.448 2.419 -0.096
H -0.552 -0.955 4.187

Rotational constants (GHz): 0.628, 0.345, 0.242

### NC(=O)[C@H]1CO[C@@H](S(N)(=O)=O)[C@H]2CCCN[C@H]21, C9H17N3O4S

34
C9H17N3O4S
C -0.484 1.440 0.499
H 0.787 -0.246 2.193
H -0.346 1.924 1.473
C 1.825 1.325 0.278
H 2.735 -0.459 1.009
H -2.314 -0.400 -0.689
N -1.523 3.853 0.032
H -2.231 4.316 0.583
H 1.903 1.784 1.269
C -1.332 -0.814 -0.466
H -0.180 -3.886 0.579
H -0.728 -0.704 -1.367
H -1.876 -2.848 -0.935
S -1.900 2.278 -0.215
H 1.844 -0.741 -2.925
C -0.091 -2.850 0.254
O -3.012 1.968 0.625
H 2.626 1.708 -0.350
C 0.620 -0.665 1.194
C 1.872 -0.190 0.397
H 1.091 0.525 -1.995
O 0.607 1.743 -0.337
H 0.550 -2.843 -0.633
C -1.452 -2.288 -0.102
H -1.301 4.331 -0.828
N 1.700 -0.274 -2.049
N 0.476 -2.099 1.376
H -1.408 -0.148 1.546
C 2.146 -0.889 -0.927
H 1.370 -2.496 1.631
H -2.123 -2.399 0.753
C -0.712 -0.057 0.708
O -1.915 2.030 -1.620
O 2.778 -1.932 -0.958

Rotational constants (GHz): 0.758, 0.340, 0.290

### CC/C=N/C(=O)C[N+](=O)[O-], C5H8N2O3

18
C5H8N2O3
H 1.549 1.320 -1.313
O -2.008 -1.947 0.325
O -1.590 2.515 0.932
H 1.281 0.009 -2.450
N -0.384 -0.431 -0.302
H 2.447 -1.582 -0.856
C 0.705 -0.948 0.105
H 2.682 -0.280 0.270
N -1.518 1.397 1.410
O -0.777 1.056 2.321
C 2.018 -0.632 -0.524
H -3.024 -0.025 1.662
H 0.708 -1.644 0.947
C -2.397 0.334 0.852
C -1.573 -0.824 0.312
H 2.929 0.533 -2.087
H -2.988 0.781 0.060
C 1.941 0.367 -1.662

Rotational constants (GHz): 1.733, 0.952, 0.729